# Computed geometry and vibrations (isolated molecules, Å, at the energy minimum)

## CO[C@]12CCC[C@@H]1CCC[C@@]2(CCO)NN, C12H24N2O2

40
CO[C@]12CCC[C@@H]1CCC[C@@]2(CCO)NN
H 2.6189 0.3521 1.3722
H 2.4590 -0.7344 2.5725
C 0.4079 1.9028 0.1946
H 1.2630 -2.4220 -1.3414
H -0.1707 3.4371 -1.2515
H -0.6634 -0.5766 -2.8251
H 0.3477 -2.7710 2.1671
H -0.5860 -2.7831 0.2896
C -0.9927 -0.5324 1.8015
H 1.3352 1.7488 0.7351
C 0.7856 0.3625 -1.5763
C -0.0721 -0.7042 0.5792
H 0.1964 -0.9921 3.5323
C 0.6531 2.7476 -1.0740
H -2.4615 1.4128 0.8079
C -0.5675 -1.8723 -0.3053
H -0.1996 -2.8874 -2.1604
C -2.3404 1.5916 -0.2603
N 1.9404 -0.1891 1.8965
H -0.9479 0.5004 2.1545
H -0.0861 1.8113 -2.9010
C -0.0979 0.5619 -0.3348
H 1.8032 0.1628 -1.2160
C 0.3253 -0.8086 -2.4259
C -0.6686 -1.4070 3.0120
H 0.9967 -0.9492 -3.2754
H -3.2950 1.4158 -0.7507
C 0.2510 -2.0796 -1.5819
O -1.4307 0.6998 -0.8694
H 1.6690 1.9050 -2.8436
H 1.8428 -1.3623 0.2534
O -0.4484 -2.7741 2.7110
H -2.0164 -0.7220 1.4755
N 1.2639 -1.1212 1.0451
H -2.0608 2.6361 -0.4152
H -1.5108 -1.3771 3.7020
H 1.5514 3.3533 -0.9648
H -1.5957 -1.6505 -0.5856
C 0.7772 1.7389 -2.2406
H -0.2756 2.3756 0.8970

Frequencies (harmonic, cm-1): 66, 83, 92, 121, 164, 172, 174, 182, 194, 229, 242, 271, 282, 310, 320, 352, 356, 371, 396, 406, 459, 495, 505, 555, 568, 625, 630, 674, 712, 768, 788, 804, 833, 845, 874, 894, 912, 925, 944, 960, 976, 1002, 1015, 1031, 1042, 1062, 1082, 1102, 1112, 1125, 1140, 1148, 1160, 1171, 1181, 1198, 1213, 1225, 1234, 1238, 1250, 1265, 1275, 1300, 1301, 1312, 1315, 1328, 1339, 1352, 1369, 1375, 1377, 1384, 1401, 1408, 1438, 1474, 1483, 1486, 1489, 1491, 1500, 1502, 1508, 1521, 1524, 1524, 1529, 1682, 2984, 3010, 3021, 3036, 3038, 3043, 3056, 3066, 3067, 3081, 3085, 3089, 3091, 3092, 3098, 3100, 3113, 3126, 3128, 3162, 3460, 3539, 3556, 3751
Zero-point energy: 229.2 kcal/mol
Entropy at 298.15 K (vibrations below 60 cm^-1 counted as 60): 517.7 J/(mol K)
Rotational constants (GHz): 0.794, 0.439, 0.411

## N#CCc1ccc(Cc2ccccc2)cc1, C15H13N

29
N#CCc1ccc(Cc2ccccc2)cc1
C 1.4361 -1.6665 -0.3321
H 3.1528 -2.0449 -3.7919
C -2.5230 4.1779 1.4981
H 1.5060 -1.3446 1.7759
H -3.5583 0.2971 1.0560
H -3.9419 2.6593 1.4341
H 3.3708 -1.0729 0.3733
H -3.3017 3.1472 -0.1234
H -0.3522 -2.2870 -1.3434
C -2.4936 0.4903 1.0227
H 0.2215 -2.4231 1.2580
C 0.7052 -2.0781 -1.4479
H -0.2780 3.0424 0.9171
H 0.7390 -2.5393 -3.5395
C 2.7920 -1.3906 -0.4847
C -3.0270 2.9364 0.9117
C -0.2258 -0.3545 1.0069
C 2.6750 -1.9377 -2.8287
C 0.7517 -1.5039 1.0041
C -0.6553 2.0285 0.9397
C 1.3179 -2.2156 -2.6860
C -1.5994 -0.5754 1.0408
N -2.1098 5.1574 1.9516
H 4.4642 -1.3063 -1.8275
H -1.9769 -1.5887 1.0914
C 0.2326 0.9620 0.9541
C 3.4101 -1.5236 -1.7258
C -2.0295 1.7999 0.9712
H 1.2976 1.1545 0.9243

Frequencies (harmonic, cm-1): 9, 14, 22, 46, 96, 141, 215, 236, 306, 322, 350, 374, 408, 410, 417, 479, 496, 584, 608, 628, 648, 708, 728, 743, 779, 813, 849, 851, 857, 859, 919, 938, 946, 956, 974, 986, 988, 1005, 1019, 1041, 1050, 1097, 1130, 1171, 1182, 1199, 1207, 1216, 1227, 1232, 1242, 1301, 1318, 1340, 1350, 1363, 1365, 1453, 1472, 1485, 1492, 1532, 1555, 1625, 1634, 1652, 1665, 2300, 3044, 3052, 3092, 3102, 3167, 3168, 3170, 3172, 3183, 3186, 3190, 3196, 3208
Zero-point energy: 148.0 kcal/mol
Entropy at 298.15 K (vibrations below 60 cm^-1 counted as 60): 490.4 J/(mol K)
Rotational constants (GHz): 1.299, 0.230, 0.221

## NC(=O)c1cccc(C(=O)NCCO)c1, C10H12N2O3

27
NC(=O)c1cccc(C(=O)NCCO)c1
H -2.1596 3.4354 1.0340
C 1.7046 -2.7920 -0.8467
H 1.0996 -3.6859 -0.7042
C 2.2735 -2.7854 -2.2606
N 0.8436 -1.6591 -0.5293
H -1.1134 -0.6969 0.9979
O -3.3715 -0.2593 1.7964
H -3.1856 2.7130 2.7760
C -2.9801 0.8924 1.8337
C -1.7454 1.3221 1.1045
H 2.5605 -3.8051 -2.5196
C -0.8592 0.3176 0.7226
C 0.3124 0.6317 0.0436
H 1.5226 2.1898 -0.7703
C 0.6014 1.9641 -0.2534
C -0.2889 2.9655 0.1058
H -0.0762 3.9936 -0.1482
H 3.2961 -1.1997 -1.8608
H -0.1428 -1.8171 -0.4391
O 2.4754 -0.0973 -0.6026
C -1.4616 2.6479 0.7848
N -3.6502 1.8644 2.5150
O 3.4286 -1.9949 -2.3973
H 1.4864 -2.4731 -2.9570
C 1.3059 -0.4014 -0.3855
H -4.4070 1.5502 3.0957
H 2.5309 -2.8205 -0.1355

Frequencies (harmonic, cm-1): 25, 46, 54, 75, 89, 146, 161, 186, 224, 272, 328, 354, 367, 389, 412, 425, 462, 471, 518, 546, 570, 610, 621, 674, 693, 740, 769, 791, 828, 836, 900, 943, 954, 983, 1010, 1017, 1055, 1095, 1107, 1118, 1133, 1144, 1187, 1200, 1263, 1291, 1313, 1336, 1346, 1384, 1384, 1402, 1466, 1476, 1488, 1512, 1517, 1574, 1625, 1636, 1654, 1713, 1757, 2994, 3057, 3079, 3117, 3186, 3196, 3203, 3217, 3600, 3659, 3668, 3733
Zero-point energy: 136.3 kcal/mol
Entropy at 298.15 K (vibrations below 60 cm^-1 counted as 60): 502.2 J/(mol K)
Rotational constants (GHz): 1.334, 0.281, 0.237

## OCCc1ccccc1O[C@H](OC(F)(F)F)C1CC1, C13H15F3O3

34
OCCc1ccccc1O[C@H](OC(F)(F)F)C1CC1
H -1.5741 0.0949 2.8117
F -2.2498 1.1450 -1.7715
H 2.3851 -2.6682 -2.8945
H 1.3368 1.8939 -1.4818
H 1.2319 0.8066 3.3990
C 0.6016 3.2958 -0.0200
H -0.2284 4.4210 1.6088
H -0.0612 0.1743 -2.2499
H -0.0647 -2.2162 -3.0354
C 0.3518 -0.8384 2.8670
H 1.1226 -1.1675 2.1642
H -1.0443 2.4228 2.8087
C -0.7978 -0.1907 2.1018
C 0.8064 2.0271 -0.5485
H 2.5256 -1.4871 -1.5080
O 0.9009 0.0247 3.8486
H 0.9662 4.1641 -0.5495
H 0.9158 -2.8172 -0.1678
C 0.9438 -3.0065 -1.2293
H 0.7452 -4.0233 -1.5286
C -0.3410 1.0276 1.3512
F -2.3061 -0.4175 -3.2380
F -3.6061 -0.5096 -1.5184
C 1.9179 -2.2008 -2.0420
H -0.0097 -1.7104 3.4081
C -0.1069 -0.6595 -1.5469
O -1.5032 -0.8816 -1.2154
C 0.4468 -1.9175 -2.1320
C -0.0658 3.4382 1.1905
O 0.5631 -0.3559 -0.3718
C -2.3936 -0.1761 -1.9207
C -0.5233 2.3123 1.8667
C 0.3314 0.9165 0.1344
H -1.2169 -0.9207 1.4092

Frequencies (harmonic, cm-1): 18, 31, 35, 45, 62, 77, 82, 96, 142, 164, 177, 216, 249, 266, 329, 347, 349, 399, 432, 442, 476, 488, 499, 538, 570, 597, 630, 638, 643, 699, 746, 765, 781, 794, 826, 852, 858, 870, 889, 897, 953, 962, 968, 999, 1012, 1042, 1054, 1059, 1065, 1072, 1089, 1091, 1133, 1138, 1173, 1180, 1192, 1195, 1208, 1213, 1233, 1238, 1252, 1277, 1307, 1329, 1334, 1370, 1385, 1388, 1422, 1428, 1443, 1468, 1480, 1491, 1518, 1520, 1531, 1632, 1654, 3024, 3058, 3067, 3108, 3114, 3156, 3160, 3179, 3185, 3188, 3197, 3210, 3245, 3258, 3816
Zero-point energy: 167.9 kcal/mol
Entropy at 298.15 K (vibrations below 60 cm^-1 counted as 60): 576.8 J/(mol K)
Rotational constants (GHz): 0.454, 0.299, 0.246

## CC(C)(C)CNC(=O)Cc1ccc(C#N)cc1, C14H18N2O

35
CC(C)(C)CNC(=O)Cc1ccc(C#N)cc1
H 0.5520 2.7097 -3.9028
N -2.0420 1.2255 -5.6893
H -1.7071 -0.3844 0.2348
C -1.5982 -0.2061 3.6872
H -2.5397 0.7598 1.2998
C 0.6888 -0.7777 -2.2496
N 0.7681 0.5542 0.8256
H 2.2116 2.2422 -2.1287
C -0.2466 -0.5237 -3.2406
H -2.8959 -0.9658 1.3932
C 1.5225 1.4680 -2.4392
C 1.9923 -0.0080 0.6927
H 0.8527 0.5239 2.8694
H -1.1871 -2.5662 2.3780
C 0.0889 0.6389 2.1020
H -0.3487 1.6350 2.1980
H -0.9356 -1.2921 -3.5594
C -0.2960 0.7394 -3.8357
C 2.5571 -0.0671 -0.7270
C -1.0074 -0.4162 2.2961
O 2.6440 -0.4351 1.6287
H 2.9855 -1.0632 -0.8298
C -1.2612 1.0088 -4.8620
H 3.3874 0.6390 -0.7561
H -0.8366 -0.3383 4.4567
H 0.3869 -1.9592 2.9188
C 1.5846 0.2120 -1.8353
H -2.3973 -0.9234 3.8757
C -2.0985 -0.2373 1.2434
H -2.0154 0.7972 3.7897
H 0.2869 0.8472 -0.0058
H 0.7277 -1.7565 -1.7892
H -0.0016 -1.9992 1.2013
C -0.4148 -1.8184 2.1943
C 0.5927 1.7371 -3.4350

Frequencies (harmonic, cm-1): 8, 29, 33, 55, 69, 72, 125, 149, 212, 240, 249, 268, 271, 286, 309, 324, 343, 367, 396, 408, 411, 441, 462, 507, 530, 547, 564, 626, 656, 663, 722, 758, 766, 831, 859, 867, 874, 928, 943, 952, 954, 960, 978, 979, 993, 1041, 1052, 1085, 1117, 1127, 1198, 1199, 1218, 1234, 1241, 1253, 1277, 1295, 1316, 1324, 1342, 1348, 1391, 1402, 1405, 1432, 1443, 1470, 1479, 1484, 1490, 1494, 1511, 1515, 1525, 1548, 1567, 1610, 1660, 1744, 2282, 3019, 3025, 3031, 3041, 3066, 3092, 3100, 3102, 3105, 3108, 3115, 3116, 3118, 3180, 3184, 3209, 3210, 3639
Zero-point energy: 185.2 kcal/mol
Entropy at 298.15 K (vibrations below 60 cm^-1 counted as 60): 559.3 J/(mol K)
Rotational constants (GHz): 0.747, 0.253, 0.211

## CC(=O)O[C@H](C)Cc1ccccc1CO[C@H]1CCC[C@H](C(C)=O)N1, C19H27NO4

51
CC(=O)O[C@H](C)Cc1ccccc1CO[C@H]1CCC[C@H](C(C)=O)N1
H 1.9623 -2.7189 1.9079
H 3.0328 0.6870 0.1022
C -2.3293 1.4194 -1.0206
C 2.7512 0.3955 1.1200
H 0.7271 0.5121 0.9219
C 0.4883 -0.4738 -1.6460
H 2.1152 -3.3320 0.2569
C -3.0546 -1.9268 -1.5821
H -4.4513 1.3499 -1.3408
C -1.6794 -3.2314 -3.0562
H 3.5651 -0.8233 2.6882
C -0.6122 -2.3925 -2.7743
C 1.2541 -1.3880 0.4128
C -1.6682 3.8692 1.6728
H 0.3541 -2.5744 -3.2269
H -3.7548 -3.6387 -2.6635
O -2.4842 2.4527 -0.0147
C 1.9341 1.8038 3.1454
H -1.5535 -4.0614 -3.7367
C -2.9120 -2.9946 -2.4560
N 1.4124 -0.1829 1.1899
H 4.7667 -0.1977 1.5525
C -0.7456 -1.3113 -1.8994
H -3.5979 2.5177 -2.3602
C 3.7683 -0.6270 1.6309
H 1.8331 0.8664 3.6894
H 0.2222 -1.7295 0.5419
H -1.9601 3.3655 2.5942
O 3.7372 2.4566 1.7350
O -0.2817 2.3588 0.4247
H -4.0111 -1.7481 -1.1074
H -3.4811 0.7867 -2.7087
C -2.2089 0.0653 -0.3276
C 3.6592 -1.9248 0.8406
C -3.5417 1.5274 -1.9138
H 4.3453 -2.6708 1.2431
H 0.9214 -0.1733 -2.5997
C -1.9847 -1.0752 -1.2887
H 0.9441 2.0620 2.7680
H -2.4868 4.5103 1.3612
H -0.7696 4.4473 1.8607
C 2.2289 -2.4494 0.8846
H -1.4003 0.1151 0.4011
H -1.4190 1.6374 -1.5785
H 2.3000 2.5970 3.7901
H 3.9449 -1.7424 -0.1965
H 0.2571 0.4374 -1.0916
O 1.5037 -1.2138 -0.9869
H -3.1329 -0.1092 0.2264
C 2.8704 1.6446 1.9779
C -1.3782 2.8262 0.6367

Frequencies (harmonic, cm-1): 18, 30, 31, 52, 57, 63, 67, 78, 90, 105, 108, 125, 156, 167, 173, 193, 205, 236, 247, 265, 285, 289, 331, 354, 370, 382, 423, 431, 436, 455, 465, 491, 510, 540, 556, 566, 586, 606, 612, 621, 669, 701, 734, 768, 798, 808, 821, 850, 856, 863, 877, 891, 892, 902, 919, 944, 952, 970, 983, 986, 1003, 1013, 1027, 1043, 1060, 1064, 1073, 1076, 1082, 1090, 1096, 1106, 1128, 1149, 1163, 1177, 1178, 1208, 1210, 1233, 1238, 1256, 1267, 1288, 1297, 1301, 1309, 1320, 1337, 1340, 1359, 1367, 1377, 1378, 1387, 1389, 1394, 1394, 1412, 1413, 1418, 1426, 1466, 1477, 1481, 1482, 1485, 1488, 1491, 1492, 1497, 1501, 1507, 1517, 1530, 1541, 1627, 1653, 1766, 1769, 3010, 3023, 3026, 3046, 3048, 3049, 3051, 3052, 3056, 3062, 3084, 3091, 3100, 3101, 3107, 3109, 3123, 3131, 3140, 3142, 3162, 3169, 3177, 3179, 3191, 3206, 3530
Zero-point energy: 275.5 kcal/mol
Entropy at 298.15 K (vibrations below 60 cm^-1 counted as 60): 691.4 J/(mol K)
Rotational constants (GHz): 0.289, 0.193, 0.126